Bond dissociation enthalpies, calculated (gas phase, 298.15 K, ±0.6 kcal/mol):

**CC(=O)C(CC1CC1)C(=O)NCC(F)(F)F**

bond: radicals formed | bond dissociation enthalpy (kcal/mol)
- C-C: CC(=O)[CH]C(=O)NCC(F)(F)F + [CH2]C1CC1 | 78.3
- C-C: C[C]=O + O=C([CH]CC1CC1)NCC(F)(F)F | 78.6
- C-C: CC(=O)[CH]CC1CC1 + O=[C]NCC(F)(F)F | 82.4
- C-C: [CH3] + O=[C]C(CC1CC1)C(=O)NCC(F)(F)F | 86.7
- C-H: CC(=O)[C](CC1CC1)C(=O)NCC(F)(F)F + [H] | 88.8
- C-C: [CH2]NC(=O)C(CC1CC1)C(C)=O + F[C](F)F | 92.6
- C-H: CC(=O)C(CC1CC1)C(=O)N[CH]C(F)(F)F + [H] | 95.3
- C-H: [CH2]C(=O)C(CC1CC1)C(=O)NCC(F)(F)F + [H] | 96.2
- C-H: CC(=O)C([CH]C1CC1)C(=O)NCC(F)(F)F + [H] | 96.9
- C-C: [CH2]C(C(C)=O)C(=O)NCC(F)(F)F + [CH]1CC1 | 100.2
- C-N: CC(=O)C(CC1CC1)C([NH])=O + [CH2]C(F)(F)F | 100.3
- C-N: CC(=O)C([C]=O)CC1CC1 + [NH]CC(F)(F)F | 100.3
- C-H: CC(=O)C(C[C]1CC1)C(=O)NCC(F)(F)F + [H] | 106.5
- C-H: CC(=O)C(CC1[CH]C1)C(=O)NCC(F)(F)F + [H] | 109.0
- N-H: CC(=O)C(CC1CC1)C(=O)[N]CC(F)(F)F + [H] | 112.0
- C-F: CC(=O)C(CC1CC1)C(=O)NC[C](F)F + [F] | 128.1

**CC(=O)C(CCO)C(=O)NCC(C)C**

- C-C: C[C]=O + CC(C)CNC(=O)[CH]CCO | 79.0
- C-C: CC(=O)[CH]CCO + CC(C)CN[C]=O | 81.9
- C-C: [CH2]NC(=O)C(CCO)C(C)=O + C[CH]C | 82.4
- C-C: CC(=O)[CH]C(=O)NCC(C)C + [CH2]CO | 83.5
- C-C: [CH3] + CC(C)CNC(=O)C([C]=O)CCO | 86.6
- C-C: C[CH]CNC(=O)C(CCO)C(C)=O + [CH3] | 90.1
- C-H: CC(=O)[C](CCO)C(=O)NCC(C)C + [H] | 90.2
- C-C: [CH2]C(C(C)=O)C(=O)NCC(C)C + [CH2]O | 90.2
- C-H: CC(=O)C(CCO)C(=O)N[CH]C(C)C + [H] | 93.7
- C-H: CC(=O)C(C[CH]O)C(=O)NCC(C)C + [H] | 94.7
- C-H: [CH2]C(=O)C(CCO)C(=O)NCC(C)C + [H] | 96.0
- C-O: [CH2]CC(C(C)=O)C(=O)NCC(C)C + [OH] | 97.7
- C-H: C[C](C)CNC(=O)C(CCO)C(C)=O + [H] | 97.9
- C-H: CC(=O)C([CH]CO)C(=O)NCC(C)C + [H] | 99.1
- C-N: CC(=O)C([C]=O)CCO + CC(C)C[NH] | 101.8
- C-N: CC(=O)C(CCO)C([NH])=O + [CH2]C(C)C | 101.9
- C-H: [CH2]C(C)CNC(=O)C(CCO)C(C)=O + [H] | 102.3
- O-H: CC(=O)C(CC[O])C(=O)NCC(C)C + [H] | 108.8
- N-H: CC(=O)C(CCO)C(=O)[N]CC(C)C + [H] | 111.0

**CC(=O)C(CS(C)(=O)=O)C(=O)NCN**

- C-S: [CH2]C(C(C)=O)C(=O)NCN + C[S](=O)=O | 73.3
- C-S: CC(=O)C(C[S](=O)=O)C(=O)NCN + [CH3] | 73.3
- C-C: C[C]=O + CS(=O)(=O)C[CH]C(=O)NCN | 78.2
- C-C: CC(=O)[CH]CS(C)(=O)=O + NCN[C]=O | 79.1
- C-N: [CH2]NC(=O)C(CS(C)(=O)=O)C(C)=O + [NH2] | 82.6
- C-C: CC(=O)[CH]C(=O)NCN + [CH2]S(C)(=O)=O | 83.4
- C-H: CC(=O)[C](CS(C)(=O)=O)C(=O)NCN + [H] | 87.1
- C-C: [CH3] + CS(=O)(=O)CC([C]=O)C(=O)NCN | 88.6
- C-H: CC(=O)C(CS(C)(=O)=O)C(=O)N[CH]N + [H] | 93.3
- C-N: CC(=O)C(CS(C)(=O)=O)C([NH])=O + [CH2]N | 94.4
- C-H: [CH2]C(=O)C(CS(C)(=O)=O)C(=O)NCN + [H] | 96.6
- C-H: CC(=O)C([CH]S(C)(=O)=O)C(=O)NCN + [H] | 99.1
- C-N: CC(=O)C([C]=O)CS(C)(=O)=O + [NH]CN | 99.8
- N-H: CC(=O)C(CS(C)(=O)=O)C(=O)NC[NH] + [H] | 103.1
- C-H: [CH2]S(=O)(=O)CC(C(C)=O)C(=O)NCN + [H] | 104.4
- N-H: CC(=O)C(CS(C)(=O)=O)C(=O)[N]CN + [H] | 111.3